## Bond lengths and angles (calculated, isolated molecules, atoms numbered as in the SMILES, hydrogens last)

### CS[C@@H](CC1CCCC1)C[C@@H]1[C@H](O)CCCC[C@@H]1Cl

bond	length (Å)
C1-S2	1.799
S2-C3	1.823
C3-C4	1.529
C4-C5	1.521
C5-C6	1.529
C6-C7	1.539
C7-C8	1.549
C8-C9	1.533
C3-C10	1.536
C10-C11	1.540
C11-C12	1.539
C12-O13	1.423
C12-C14	1.529
C14-C15	1.528
C15-C16	1.528
C16-C17	1.523
C17-C18	1.521
C18-Cl19	1.819
C9-C5	1.528
C18-C11	1.531

angle	value (degrees)
C1-S2-C3	99.4
S2-C3-C4	110.5
S2-C3-C10	108.4
C4-C3-C10	111.0
C3-C4-C5	114.0
C4-C5-C6	113.3
C4-C5-C9	114.8
C6-C5-C9	101.9
C5-C6-C7	104.9
C6-C7-C8	105.5
C7-C8-C9	105.4
C8-C9-C5	103.7
C3-C10-C11	119.2
C10-C11-C12	110.7

### CC[C@@H]1[C@@H](C[C@H]2NC[C@H](C[C@H](F)c3cnccn3)N2)CCC[C@@H]1F

bond	length (Å)
C1-C2	1.524
C2-C3	1.532
C3-C4	1.542
C4-C5	1.533
C5-C6	1.513
C6-N7	1.463
N7-C8	1.464
C8-C9	1.558
C9-C10	1.521
C10-C11	1.512
C11-F12	1.396
C11-C13	1.503
C13:C14	1.394
C14:N15	1.334
N15:C16	1.332
C16:C17	1.390
C17:N18	1.332
C9-N19	1.474
C4-C20	1.535
C20-C21	1.527
C21-C22	1.527
C22-C23	1.511
C23-F24	1.398
C23-C3	1.522
N19-C6	1.468
N18:C13	1.334

angle	value (degrees)
C1-C2-C3	112.4
C2-C3-C4	112.6
C2-C3-C23	112.4
C4-C3-C23	109.5
C3-C4-C5	111.7
C3-C4-C20	110.8
C5-C4-C20	112.1
C4-C5-C6	113.5
C5-C6-N7	112.9
C5-C6-N19	112.0
N7-C6-N19	107.3
C6-N7-C8	103.0
N7-C8-C9	106.4
C8-C9-C10	111.5

### O=C(Br)CCC(=O)c1ccc(F)cc1

bond	length (Å)
O1=C2	1.181
C2-Br3	1.962
C2-C4	1.503
C4-C5	1.516
C5-C6	1.518
C6=O7	1.215
C6-C8	1.488
C8:C9	1.397
C9:C10	1.385
C10:C11	1.386
C11-F12	1.339
C11:C13	1.383
C13:C14	1.389
C14:C8	1.395

angle	value (degrees)
O1-C2-Br3	120.5
O1-C2-C4	127.6
Br3-C2-C4	111.9
C2-C4-C5	111.5
C4-C5-C6	111.2
C5-C6-O7	120.3
C5-C6-C8	118.6
O7-C6-C8	121.1
C6-C8-C9	118.2
C6-C8-C14	122.3
C9-C8-C14	119.4
C8-C9-C10	120.7
C9-C10-C11	118.4
C10-C11-F12	118.7

### N#CCOC(=O)/C=C\Br

bond	length (Å)
N1#C2	1.155
C2-C3	1.462
C3-O4	1.425
O4-C5	1.358
C5=O6	1.202
C5-C7	1.472
C7=C8	1.334
C8-Br9	1.864

angle	value (degrees)
N1-C2-C3	178.6
C2-C3-O4	107.2
C3-O4-C5	113.1
O4-C5-O6	122.8
O4-C5-C7	109.2
O6-C5-C7	128.0
C5-C7-C8	126.0
C7-C8-Br9	126.9

### CO/C(Cc1ccc(Cl)cc1)=N/CC(F)(F)F

bond	length (Å)
C1-O2	1.430
O2-C3	1.344
C3-C4	1.509
C4-C5	1.511
C5:C6	1.395
C6:C7	1.388
C7:C8	1.389
C8-Cl9	1.731
C8:C10	1.387
C10:C11	1.391
C3=N12	1.269
N12-C13	1.442
C13-C14	1.511
C14-F15	1.331
C14-F16	1.341
C14-F17	1.340
C11:C5	1.393

angle	value (degrees)
C1-O2-C3	115.6
O2-C3-C4	110.8
O2-C3-N12	120.2
C4-C3-N12	129.1
C3-C4-C5	112.4
C4-C5-C6	120.8
C4-C5-C11	120.5
C6-C5-C11	118.7
C5-C6-C7	120.9
C6-C7-C8	119.2
C7-C8-Cl9	119.5
C7-C8-C10	121.0
Cl9-C8-C10	119.6
C8-C10-C11	119.1

### C=C[C@@H](OC/C=C\C(=O)O)P(C)C

bond	length (Å)
C1=C2	1.332
C2-C3	1.500
C3-O4	1.414
O4-C5	1.420
C5-C6	1.493
C6=C7	1.337
C7-C8	1.470
C8=O9	1.208
C8-O10	1.349
C3-P11	1.865
P11-C12	1.835
P11-C13	1.834

angle	value (degrees)
C1-C2-C3	124.4
C2-C3-O4	113.0
C2-C3-P11	109.3
O4-C3-P11	110.9
C3-O4-C5	112.3
O4-C5-C6	106.9
C5-C6-C7	126.7
C6-C7-C8	122.0
C7-C8-O9	125.8
C7-C8-O10	111.8
O9-C8-O10	122.4
C3-P11-C12	98.6
C3-P11-C13	99.2
C12-P11-C13	99.7